# Conformers, computed (isolated molecules, atoms numbered as in the SMILES, hydrogens last, machine-learned potential, ±0.1 kcal/mol)

## C#C/C=C/[C@H](C=O)c1ccc(N)cc1

| conformer | shape | energy above the lowest (kcal/mol) |
| --- | --- | --- |
| 1 | C3-C4-C5-C6 137°; C4-C5-C6-O7 -2°; C4-C5-C8-C9 -108°; C10-C11-N12-H22 157° | 0.00 |
| 2 | C3-C4-C5-C6 -124°; C4-C5-C6-O7 -9°; C4-C5-C8-C9 69°; C10-C11-N12-H22 -27° | 0.57 |
| 3 | C3-C4-C5-C6 -18°; C4-C5-C6-O7 117°; C4-C5-C8-C9 39°; C10-C11-N12-H22 -157° | 0.78 |
| 4 | C3-C4-C5-C6 -120°; C4-C5-C6-O7 127°; C4-C5-C8-C9 -7°; C10-C11-N12-H22 27° | 0.81 |

## COc1cccc(C(=O)OCBr)c1

| conformer | shape | energy above the lowest (kcal/mol) |
| --- | --- | --- |
| 1 | C1-O2-C3-C4 179°; C6-C7-C8-O9 178°; C7-C8-O10-C11 177°; C8-O10-C11-Br12 -85° | 0.00 |
| 2 | C1-O2-C3-C4 -179°; C6-C7-C8-O9 3°; C7-C8-O10-C11 -177°; C8-O10-C11-Br12 85° | 0.34 |
| 3 | C1-O2-C3-C4 -180°; C6-C7-C8-O9 -179°; C7-C8-O10-C11 -179°; C8-O10-C11-Br12 179° | 1.85 |
| 4 | C1-O2-C3-C4 -180°; C6-C7-C8-O9 0°; C7-C8-O10-C11 -180°; C8-O10-C11-Br12 179° | 1.99 |
| 5 | C1-O2-C3-C4 0°; C6-C7-C8-O9 -180°; C7-C8-O10-C11 -180°; C8-O10-C11-Br12 179° | 2.58 |

## CC(=O)O[C@H]1CC[C@H](CF)C1=O

| conformer | shape | energy above the lowest (kcal/mol) |
| --- | --- | --- |
| 1 | C1-C2-O4-C5 -178°; C2-O4-C5-C6 -72°; C7-C8-C9-F10 -55° | 0.00 |
| 2 | C1-C2-O4-C5 179°; C2-O4-C5-C6 84°; C7-C8-C9-F10 -55° | 1.02 |
| 3 | C1-C2-O4-C5 174°; C2-O4-C5-C6 154°; C7-C8-C9-F10 -56° | 1.04 |
| 4 | C1-C2-O4-C5 -180°; C2-O4-C5-C6 -69°; C7-C8-C9-F10 -57° | 1.36 |
| 5 | C1-C2-O4-C5 -179°; C2-O4-C5-C6 85°; C7-C8-C9-F10 -51° | 2.47 |

## CC(=O)O[C@H]1CC[C@@H](CF)C1=O

| conformer | shape | energy above the lowest (kcal/mol) |
| --- | --- | --- |
| 1 | C1-C2-O4-C5 -178°; C2-O4-C5-C6 -71°; C7-C8-C9-F10 -69° | 0.00 |
| 2 | C1-C2-O4-C5 -180°; C2-O4-C5-C6 -71°; C7-C8-C9-F10 -66° | 0.64 |
| 3 | C1-C2-O4-C5 174°; C2-O4-C5-C6 158°; C7-C8-C9-F10 -68° | 0.96 |
| 4 | C1-C2-O4-C5 179°; C2-O4-C5-C6 85°; C7-C8-C9-F10 -64° | 1.85 |
| 5 | C1-C2-O4-C5 -177°; C2-O4-C5-C6 -70°; C7-C8-C9-F10 44° | 2.58 |

## COCN(C(=O)O)c1ccc(OC)cc1

| conformer | shape | energy above the lowest (kcal/mol) |
| --- | --- | --- |
| 1 | C1-O2-C3-N4 70°; O2-C3-N4-C5 -99°; C3-N4-C5-O6 -2°; N4-C5-O7-H21 -180°; C3-N4-C8-C9 119° | 0.00 |
| 2 | C1-O2-C3-N4 -70°; O2-C3-N4-C5 100°; C3-N4-C5-O6 2°; N4-C5-O7-H21 180°; C3-N4-C8-C9 -118° | 0.14 |
| 3 | C1-O2-C3-N4 69°; O2-C3-N4-C5 -98°; C3-N4-C5-O6 177°; N4-C5-O7-H21 -179°; C3-N4-C8-C9 -42° | 1.00 |
| 4 | C1-O2-C3-N4 171°; O2-C3-N4-C5 -85°; C3-N4-C5-O6 -8°; N4-C5-O7-H21 -180°; C3-N4-C8-C9 126° | 1.72 |
| 5 | C1-O2-C3-N4 175°; O2-C3-N4-C5 -82°; C3-N4-C5-O6 174°; N4-C5-O7-H21 -180°; C3-N4-C8-C9 139° | 2.16 |

## O=S(=O)(Nc1cncnc1)[C@]12CSCC[C@@H]1CCCCN2

| conformer | shape | energy above the lowest (kcal/mol) |
| --- | --- | --- |
| 1 | O1-S2-N4-C5 -31°; S2-N4-C5-C6 -145°; O1-S2-C11-C12 -169°; S2 on C11 axial; N21 on C11 equatorial; C17 on C16 equatorial | 0.00 |
| 2 | O1-S2-N4-C5 174°; S2-N4-C5-C6 -46°; O1-S2-C11-C12 94°; S2 on C11 axial; N21 on C11 equatorial; C17 on C16 equatorial | 0.73 |
| 3 | O1-S2-N4-C5 48°; S2-N4-C5-C6 -46°; O1-S2-C11-C12 -135°; S2 on C11 axial; N21 on C11 equatorial; C17 on C16 equatorial; hydrogen bond N21-H···O1 2.00 Å | 1.11 |
| 4 | O1-S2-N4-C5 12°; S2-N4-C5-C6 36°; O1-S2-C11-C12 -165° | 2.78 |